Calculated enthalpies of homolysis (isolated molecules, 298.15 K, from a machine-learned potential, ±0.5 kcal/mol):

C=C(C)C=CC(=O)OCCc1ccccc1:

| bond | radicals formed | enthalpy of homolysis (kcal/mol) |
| --- | --- | --- |
| C-C | C=[C]C=CC(=O)OCCc1ccccc1 + [CH3] | 91.1 |
| C-C | C=[C]C + [CH]=CC(=O)OCCc1ccccc1 | 116.1 |
| C-C | [CH]=CC(=C)C + O=[C]OCCc1ccccc1 | 106.8 |
| C-O | C=C(C)C=C[C]=O + [O]CCc1ccccc1 | 99.8 |
| C-O | C=C(C)C=CC([O])=O + [CH2]Cc1ccccc1 | 90.5 |
| C-C | [CH2]OC(=O)C=CC(=C)C + [CH2]c1ccccc1 | 77.4 |
| C-C | [CH2]COC(=O)C=CC(=C)C + [c]1ccccc1 | 104.1 |
| C-H | [CH]=C(C)C=CC(=O)OCCc1ccccc1 + [H] | 112.9 |
| C-H | [CH2]C(=C)C=CC(=O)OCCc1ccccc1 + [H] | 91.0 |
| C-H | C=C(C)[C]=CC(=O)OCCc1ccccc1 + [H] | 105.7 |
| C-H | C=C(C)C=[C]C(=O)OCCc1ccccc1 + [H] | 112.7 |
| C-H | C=C(C)C=CC(=O)O[CH]Cc1ccccc1 + [H] | 98.1 |
| C-H | C=C(C)C=CC(=O)OC[CH]c1ccccc1 + [H] | 93.0 |
| C-H | C=C(C)C=CC(=O)OCCc1[c]cccc1 + [H] | 112.5 |
| C-H | C=C(C)C=CC(=O)OCCc1c[c]ccc1 + [H] | 112.6 |
| C-H | C=C(C)C=CC(=O)OCCc1cc[c]cc1 + [H] | 112.9 |

C=C(C)COC(=O)C=CC#N:

| bond | radicals formed | enthalpy of homolysis (kcal/mol) |
| --- | --- | --- |
| C-C | C=[C]COC(=O)C=CC#N + [CH3] | 101.8 |
| C-C | C=[C]C + [CH2]OC(=O)C=CC#N | 97.8 |
| C-O | [CH2]C(=C)C + N#CC=CC([O])=O | 78.5 |
| C-O | C=C(C)C[O] + N#CC=C[C]=O | 101.2 |
| C-C | C=C(C)CO[C]=O + [CH]=CC#N | 106.1 |
| C-C | [CH]=CC(=O)OCC(=C)C + [C]#N | 131.6 |
| C-H | [CH]=C(C)COC(=O)C=CC#N + [H] | 112.5 |
| C-H | [CH2]C(=C)COC(=O)C=CC#N + [H] | 89.6 |
| C-H | C=C(C)[CH]OC(=O)C=CC#N + [H] | 86.4 |
| C-H | C=C(C)COC(=O)[C]=CC#N + [H] | 114.5 |
| C-H | C=C(C)COC(=O)C=[C]C#N + [H] | 107.4 |

C=C(C)COC(=O)C=CC(N)=O:

| bond | radicals formed | enthalpy of homolysis (kcal/mol) |
| --- | --- | --- |
| C-C | C=[C]COC(=O)C=CC(N)=O + [CH3] | 101.6 |
| C-C | C=[C]C + [CH2]OC(=O)C=CC(N)=O | 97.5 |
| C-O | [CH2]C(=C)C + NC(=O)C=CC([O])=O | 76.9 |
| C-O | C=C(C)C[O] + NC(=O)C=C[C]=O | 100.6 |
| C-C | C=C(C)CO[C]=O + [CH]=CC(N)=O | 104.4 |
| C-C | [CH]=CC(=O)OCC(=C)C + N[C]=O | 99.8 |
| C-N | C=C(C)COC(=O)C=C[C]=O + [NH2] | 99.7 |
| C-H | [CH]=C(C)COC(=O)C=CC(N)=O + [H] | 112.5 |
| C-H | [CH2]C(=C)COC(=O)C=CC(N)=O + [H] | 89.5 |
| C-H | C=C(C)[CH]OC(=O)C=CC(N)=O + [H] | 85.2 |
| C-H | C=C(C)COC(=O)[C]=CC(N)=O + [H] | 110.8 |
| C-H | C=C(C)COC(=O)C=[C]C(N)=O + [H] | 111.6 |
| N-H | C=C(C)COC(=O)C=CC([NH])=O + [H] | 112.7 |